## Reaction thermochemistry (calculated, gas phase, 298.15 K, ±3 kJ/mol)

reaction: type | ΔH (kJ/mol) | Gibbs energy of reaction (kJ/mol)
C=CCC(N)CCN + Br (hydrogen bromide) -> NCCC(N)CCCBr: addition of hydrogen bromide to the C=C bond | -67 | -23
C#CC(N)C(=O)OCS + C (methane) -> C#CC (propyne) + NCC(=O)OCS: exchange of groups with methane | -4 | -11
CC1CCN(O)CC1 + ClCl (chlorine) -> CC1(Cl)CCN(O)CC1 + Cl (hydrogen chloride): chlorination of a saturated carbon | -140 | -136
N#CCc1ccno1 + ClCl (chlorine) -> N#CCc1cc(Cl)no1 + Cl (hydrogen chloride): chlorination of the aromatic ring | -107 | -106
O=Cc1nc2ccc(CO)cc2[nH]1 -> O=Cc1ccc2nc(C=O)[nH]c2c1 + [H][H] (hydrogen): loss of hydrogen from the alcohol | 58 | 23
CC1CC(C(=O)O)CCC1=O + CN (methylamine) -> CNC(=O)C1CCC(=O)C(C)C1 + O (water): condensation of the acid with methylamine | -28 | -26
OC(CCl)CBr -> C=C(O)CBr + Cl (hydrogen chloride): loss of hydrogen chloride | 48 | 3
OCc1ccc(Br)o1 + ClCl (chlorine) -> OCc1cc(Cl)c(Br)o1 + Cl (hydrogen chloride): chlorination of the aromatic ring | -107 | -105
CC(=O)C(C)CCN(C)C + C (methane) -> CC(C)CCN(C)C + CC=O (acetaldehyde): exchange of groups with methane | 47 | 36
CC(C)N1CCC(O)CC1=O -> CC(C)N1CCC(=O)CC1=O + [H][H] (hydrogen): loss of hydrogen from the alcohol | 66 | 27
CSc1ccnc(N(C)C)c1 + O[N+](=O)[O-] (nitric acid) -> CSc1cc(N(C)C)nc([N+](=O)[O-])c1 + O (water): nitration of the aromatic ring with nitric acid | -129 | -124
C#COc1ccccc1 (phenoxyacetylene) + ClCl (chlorine) -> C#COc1ccccc1Cl + Cl (hydrogen chloride): chlorination of the aromatic ring | -112 | -109